# Geometry (computed, isolated molecules, Å, at the energy minimum)

## CO[C@H]1C[C@H]2CCS[C@@H]21, C7H12OS

Rotational constants (GHz): 2.458, 1.036, 0.772

21
CO[C@H]1C[C@H]2CCS[C@@H]21 C7H12OS
C -0.562 2.171 2.228
O 0.019 2.267 0.944
C -0.420 1.240 0.115
C 0.299 1.121 -1.254
C 0.036 -0.397 -1.114
C 0.774 -1.688 -1.375
C 0.092 -2.667 -0.381
S -0.572 -1.718 1.083
C 0.088 -0.199 0.386
H -0.196 3.009 2.813
H -1.653 2.217 2.170
H -0.277 1.234 2.716
H -1.509 1.260 -0.006
H 1.350 1.382 -1.134
H -0.132 1.645 -2.102
H -1.014 -0.553 -1.378
H 0.682 -2.070 -2.391
H 1.833 -1.581 -1.138
H 0.783 -3.423 -0.018
H -0.753 -3.165 -0.851
H 1.132 -0.082 0.690

## CO[C@H]1C[C@@H]2CCS[C@H]21, C7H12OS

Rotational constants (GHz): 2.236, 1.182, 0.868

21
CO[C@H]1C[C@@H]2CCS[C@H]21 C7H12OS
C 0.168 1.297 -2.641
O 0.559 0.085 -2.026
C -0.484 -0.476 -1.285
C 0.055 -1.704 -0.495
C 0.392 -0.700 0.637
C 0.300 -0.641 2.141
C 0.235 0.889 2.400
S -0.534 1.749 0.932
C -0.742 0.154 0.122
H -0.676 1.133 -3.318
H 1.020 1.655 -3.211
H -0.109 2.046 -1.897
H -1.372 -0.611 -1.908
H -0.745 -2.396 -0.241
H 0.882 -2.228 -0.965
H 1.318 -0.210 0.330
H 1.151 -1.066 2.671
H -0.610 -1.126 2.497
H -0.351 1.129 3.283
H 1.235 1.299 2.522
H -1.690 -0.280 0.451

## CO[C@H]1C[C@@H]2CCS[C@@H]21, C7H12OS

Rotational constants (GHz): 2.457, 1.092, 0.850

21
CO[C@H]1C[C@@H]2CCS[C@@H]21 C7H12OS
C 2.644 -0.108 -1.641
O 1.383 -0.744 -1.661
C 0.439 -0.035 -0.904
C -0.921 -0.746 -0.882
C -0.846 -0.889 0.658
C -1.809 -0.029 1.465
C -1.313 1.412 1.386
S 0.482 1.301 1.622
C 0.558 -0.204 0.636
H 3.315 -0.703 -2.254
H 2.575 0.903 -2.051
H 3.044 -0.044 -0.626
H 0.414 1.016 -1.214
H -0.885 -1.691 -1.418
H -1.756 -0.152 -1.250
H -0.839 -1.919 1.008
H -2.831 -0.118 1.092
H -1.796 -0.347 2.508
H -1.533 1.859 0.416
H -1.728 2.049 2.163
H 1.404 -0.812 0.947

## CC(=O)N[C@H]1CCN(Cc2ccccc2)C(=O)C1, C14H18N2O2

Rotational constants (GHz): 0.537, 0.382, 0.285

36
CC(=O)N[C@H]1CCN(Cc2ccccc2)C(=O)C1 C14H18N2O2
C -0.914 1.957 2.395
C 0.542 1.643 2.153
O 1.350 1.532 3.060
N 0.905 1.522 0.849
C 2.259 1.149 0.467
C 2.566 -0.301 0.821
C 1.535 -1.212 0.186
N 1.207 -0.855 -1.193
C 0.162 -1.676 -1.800
C -1.190 -1.341 -1.218
C -1.800 -2.183 -0.292
C -3.014 -1.833 0.295
C -3.627 -0.632 -0.040
C -3.026 0.213 -0.971
C -1.816 -0.138 -1.558
C 1.502 0.334 -1.793
O 1.055 0.640 -2.890
C 2.404 1.291 -1.036
H -1.251 1.396 3.262
H -1.544 1.721 1.538
H -1.007 3.018 2.622
H 0.180 1.509 0.151
H 2.947 1.812 0.989
H 3.568 -0.538 0.460
H 2.550 -0.440 1.900
H 0.614 -1.184 0.774
H 1.887 -2.245 0.190
H 0.405 -2.722 -1.611
H 0.182 -1.494 -2.870
H -1.323 -3.118 -0.026
H -3.476 -2.496 1.013
H -4.569 -0.359 0.413
H -3.507 1.141 -1.247
H -1.349 0.511 -2.288
H 3.437 1.089 -1.322
H 2.155 2.291 -1.384